**Calculated geometry and vibrations (isolated molecules, Å, at the energy minimum)**

**N#C[C@H](O)CS, C3H5NOS**

Vibrational wavenumbers, cm⁻¹: 98, 167, 212, 283, 296, 420, 483, 575, 651, 693, 807, 855, 970, 1057, 1120, 1217, 1259, 1322, 1353, 1434, 1463, 2287, 2693, 3079, 3091, 3143, 3739
Zero-point energy: 208.0 kJ/mol
Entropy at 298.15 K (vibrations below 60 cm^-1 counted as 60): 342.1 J/(mol K)
Rotational constants (GHz): 3.993, 2.179, 1.719

11
N#C[C@H](O)CS C3H5NOS
S -0.342 1.198 1.543
O 1.411 0.528 -0.934
H -0.098 -0.491 -1.774
C -0.866 0.567 -0.070
H -1.767 -0.033 0.031
N 0.668 -2.434 0.596
C 0.494 -1.478 -0.030
H 1.618 0.912 -0.072
H -0.268 0.006 2.151
H -1.090 1.447 -0.669
C 0.239 -0.222 -0.773

**N#C[C@H](O)Cc1ccc(Cl)cc1, C9H8ClNO**

Vibrational wavenumbers, cm⁻¹: 43, 61, 80, 139, 177, 229, 270, 323, 352, 372, 398, 420, 431, 511, 579, 618, 643, 687, 754, 784, 839, 847, 885, 925, 969, 986, 1023, 1037, 1101, 1122, 1128, 1200, 1214, 1233, 1254, 1311, 1331, 1347, 1378, 1432, 1441, 1483, 1533, 1619, 1648, 2286, 3060, 3098, 3116, 3179, 3189, 3213, 3215, 3786
Zero-point energy: 396.6 kJ/mol
Entropy at 298.15 K (vibrations below 60 cm^-1 counted as 60): 438.3 J/(mol K)
Rotational constants (GHz): 1.760, 0.423, 0.385

20
N#C[C@H](O)Cc1ccc(Cl)cc1 C9H8ClNO
H 1.397 -1.583 -0.408
C 1.055 -0.851 0.312
O -1.536 1.242 -1.785
N 1.126 -0.352 -3.206
C -0.692 0.516 1.231
H 2.984 -0.660 1.247
C 1.954 -0.335 1.235
C -0.277 -0.435 0.297
C -1.237 -0.952 -0.738
H -0.911 1.591 -1.141
H -1.724 0.840 1.240
C -1.216 -0.106 -2.020
C 0.198 1.046 2.159
H -0.124 1.779 2.883
H -2.257 -0.918 -0.357
C 1.517 0.613 2.151
H -1.004 -1.985 -0.998
C 0.092 -0.235 -2.701
Cl 2.631 1.262 3.304
H -1.976 -0.477 -2.705

**N#CC[C@](O)(C#N)C(=O)O, C5H4N2O3**

Vibrational wavenumbers, cm⁻¹: 62, 71, 104, 130, 184, 242, 313, 338, 364, 419, 440, 472, 509, 569, 603, 632, 732, 790, 921, 949, 1060, 1096, 1154, 1198, 1291, 1349, 1376, 1444, 1470, 1834, 2290, 2306, 3087, 3144, 3718, 3765
Zero-point energy: 241.8 kJ/mol
Entropy at 298.15 K (vibrations below 60 cm^-1 counted as 60): 411.1 J/(mol K)
Rotational constants (GHz): 1.841, 1.163, 0.994

14
N#CC[C@](O)(C#N)C(=O)O C5H4N2O3
C -0.279 -0.714 -1.757
O -0.290 -1.667 0.978
H 0.088 -2.265 1.636
O 1.253 0.896 -0.951
H -1.845 0.279 0.097
C -0.967 0.904 -0.056
H -1.196 1.659 -0.805
H 2.055 0.531 -0.551
C -0.603 1.551 1.202
N -0.297 2.022 2.212
C 0.204 0.059 -0.589
O 1.856 -1.009 0.776
N -0.677 -1.310 -2.664
C 0.699 -0.938 0.471

**N#CC[C@](O)(C#N)CCO, C6H8N2O2**

Vibrational wavenumbers, cm⁻¹: 57, 72, 104, 156, 190, 213, 261, 295, 317, 367, 372, 407, 483, 495, 582, 622, 664, 692, 858, 902, 961, 972, 1014, 1071, 1113, 1144, 1148, 1232, 1258, 1297, 1324, 1349, 1385, 1444, 1468, 1472, 1477, 1533, 2284, 2303, 3040, 3054, 3080, 3087, 3113, 3135, 3695, 3863
Zero-point energy: 367.4 kJ/mol
Entropy at 298.15 K (vibrations below 60 cm^-1 counted as 60): 421.4 J/(mol K)
Rotational constants (GHz): 2.007, 0.918, 0.874

18
N#CC[C@](O)(C#N)CCO C6H8N2O2
N -1.900 2.828 1.058
C -1.039 2.462 0.380
H 1.007 2.279 -0.016
C 0.057 1.962 -0.444
H 1.201 0.086 1.234
H 1.397 -0.785 -1.242
C 0.121 -1.724 0.823
C -1.170 -0.048 -1.178
H 0.991 -3.159 -0.200
O 1.141 -2.225 -0.045
H 0.260 -2.113 1.833
H -0.546 0.177 1.508
H -0.863 -2.027 0.462
N -2.137 -0.454 -1.663
C 0.085 0.430 -0.539
O 1.184 0.150 -1.369
C 0.227 -0.214 0.845
H -0.016 2.374 -1.448

**N#CC[C@](O)(C#N)Cc1ccccc1, C11H10N2O**

Vibrational wavenumbers, cm⁻¹: 37, 67, 76, 92, 115, 157, 191, 255, 281, 326, 360, 383, 388, 418, 421, 490, 508, 552, 583, 628, 657, 717, 739, 792, 840, 867, 905, 920, 942, 954, 995, 1013, 1019, 1051, 1061, 1084, 1115, 1136, 1176, 1204, 1232, 1245, 1291, 1333, 1346, 1356, 1371, 1404, 1467, 1483, 1491, 1534, 1632, 1654, 2284, 2305, 3055, 3078, 3114, 3132, 3173, 3183, 3192, 3202, 3212, 3764
Zero-point energy: 490.7 kJ/mol
Entropy at 298.15 K (vibrations below 60 cm^-1 counted as 60): 471.3 J/(mol K)
Rotational constants (GHz): 1.222, 0.472, 0.381

24
N#CC[C@](O)(C#N)Cc1ccccc1 C11H10N2O
C 3.350 -0.032 0.870
C -1.108 1.743 -1.018
H 4.346 0.133 1.254
H 0.415 -1.506 1.710
C 1.136 -0.945 1.128
H -1.075 -1.536 -0.180
H -3.603 1.131 -0.301
H -3.108 0.172 -1.700
N -3.884 -1.903 0.528
C 1.718 0.241 -0.883
C -0.633 -0.647 -0.630
C 2.418 -0.732 1.627
H 1.448 0.624 -1.858
O -1.523 0.807 1.122
H 3.720 0.993 -0.980
C 0.773 -0.459 -0.130
H 2.686 -1.117 2.600
C -3.506 -0.931 0.030
C -1.538 0.542 -0.257
N -0.772 2.662 -1.633
C -3.006 0.278 -0.621
H -0.647 -0.766 -1.714
H -0.606 0.797 1.422
C 2.998 0.451 -0.386

**N#CC[C@](O)(C#N)[N+](=O)[O-], C4H3N3O3**

Vibrational wavenumbers, cm⁻¹: 52, 69, 105, 136, 185, 272, 293, 349, 357, 406, 442, 473, 501, 610, 628, 737, 850, 904, 954, 1002, 1110, 1196, 1305, 1360, 1378, 1403, 1460, 1654, 2294, 2311, 3091, 3151, 3708
Zero-point energy: 207.8 kJ/mol
Entropy at 298.15 K (vibrations below 60 cm^-1 counted as 60): 408.1 J/(mol K)
Rotational constants (GHz): 1.941, 1.171, 1.001

13
N#CC[C@](O)(C#N)[N+](=O)[O-] C4H3N3O3
H -1.396 1.099 -0.476
O 1.158 -1.831 -0.919
C -1.795 -0.516 0.802
N -2.443 -1.425 1.099
H 1.633 -1.092 0.893
N 0.430 -0.867 -1.060
O 1.022 -0.405 1.199
C 1.247 1.307 -0.429
C 0.458 0.170 0.098
O -0.284 -0.613 -2.004
H -0.914 1.343 1.212
C -0.968 0.619 0.400
N 1.853 2.211 -0.815